## Proton affinities of Oc1nc(Br)n[nH]1 (calculated, gas phase, 298.15 K, ±1.8 kJ/mol)

ion formed: atom | proton affinity (kJ/mol)
Oc1[nH]nc(Br)[nH+]1: N | 860
Oc1nc(Br)[nH+][nH]1: N | 850
[OH2+]c1nc(Br)n[nH]1: O | 625